**Calculated proton affinities of OCc1ncccc1O (isolated molecules, 298.15 K, ±0.5 kcal/mol)**

ion formed	atom	proton affinity (kcal/mol)
OCc1[nH+]cccc1O	N	228.1